**Reaction energies (calculated, gas phase, 298.15 K, ±2 kJ/mol)**

reaction: reaction enthalpy (kJ/mol) | Gibbs energy of reaction (kJ/mol) | log10 K
- N#CC(Br)C[N+](=O)[O-] + C (methane) -> CC(Br)C#N + C[N+](=O)[O-] (nitromethane): -5 | -17 | 2.9
- N#CC(Br)C[N+](=O)[O-] + ClCl (chlorine) -> N#CC(Br)C(Cl)[N+](=O)[O-] + Cl (hydrogen chloride): -95 | -92 | 16.1
- N#CC(Br)C[N+](=O)[O-] + 3 [H][H] (hydrogen) -> N#CC(Br)CN + 2 O (water): -460 | -445 | 77.9
- N#CC(Br)C[N+](=O)[O-] + N (ammonia) -> N#CC(N)C[N+](=O)[O-] + Br (hydrogen bromide): -7 | -5 | 0.9
- N#CC(Br)C[N+](=O)[O-] -> N#CC=C[N+](=O)[O-] + Br (hydrogen bromide): 53 | 9 | -1.6
- N#CC(Br)C[N+](=O)[O-] + ClCl (chlorine) -> N#CC(Cl)(Br)C[N+](=O)[O-] + Cl (hydrogen chloride): -77 | -73 | 12.8
- N#CC(Br)C[N+](=O)[O-] + O (water) -> NC(=O)C(Br)C[N+](=O)[O-]: -103 | -53 | 9.2
- N#CC(Br)C[N+](=O)[O-] + Cl (hydrogen chloride) -> N#CC(Cl)C[N+](=O)[O-] + Br (hydrogen bromide): 11 | 10 | -1.8
- N#CC(CBr)C(F)F + Cl (hydrogen chloride) -> N#CC(CCl)C(F)F + Br (hydrogen bromide): 9 | 8 | -1.5
- N#CC(CBr)C(F)F + N (ammonia) -> N#CC(CN)C(F)F + Br (hydrogen bromide): 4 | 6 | -1.1
- N#CC(CBr)C(F)F + ClCl (chlorine) -> N#CC(Cl)(CBr)C(F)F + Cl (hydrogen chloride): -93 | -89 | 15.6
- N#CC(CBr)C(F)F + ClCl (chlorine) -> N#CC(C(F)F)C(Cl)Br + Cl (hydrogen chloride): -100 | -97 | 17.0
- N#CC(CBr)C(F)F + O (water) -> NC(=O)C(CBr)C(F)F: -90 | -42 | 7.4
- N#CC(CBr)C(F)F -> C=C(C#N)C(F)F + Br (hydrogen bromide): 63 | 19 | -3.2
- N#CC(CBr)C(F)F + C (methane) -> CC(C#N)CBr + FCF: 15 | 8 | -1.3
- N#CC(CBr)C(F)F + C (methane) -> CC#N (acetonitrile) + FC(F)CCBr: -17 | -22 | 3.9
- N#CC(CBr)C(N)=O + ClCl (chlorine) -> N#CC(Cl)(CBr)C(N)=O + Cl (hydrogen chloride): -89 | -86 | 15.1
- N#CC(CBr)C(N)=O + ClCl (chlorine) -> N#CC(C(N)=O)C(Cl)Br + Cl (hydrogen chloride): -103 | -100 | 17.6
- N#CC(CBr)C(N)=O + O (water) -> NC(=O)C(CBr)C(N)=O: -87 | -36 | 6.2
- N#CC(CBr)C(N)=O + C (methane) -> CC(N)=O (acetamide) + N#CCCBr: 8 | -8 | 1.3
- N#CC(CBr)C(N)=O + Cl (hydrogen chloride) -> N#CC(CCl)C(N)=O + Br (hydrogen bromide): 9 | 9 | -1.5
- N#CC(CBr)C(N)=O + C (methane) -> C#N (hydrogen cyanide) + CC(CBr)C(N)=O: 23 | 21 | -3.6
- N#CC(CBr)C(N)=O + N (ammonia) -> N#CC(CN)C(N)=O + Br (hydrogen bromide): 8 | 12 | -2.2
- N#CC(CBr)C(N)=O + O (water) -> N (ammonia) + N#CC(CBr)C(=O)O: 21 | 20 | -3.6
- N#CC(CC=O)C(F)F + C#N (hydrogen cyanide) -> N#CC(O)CC(C#N)C(F)F: -53 | -8 | 1.3
- N#CC(CC=O)C(F)F + CO (methanol) -> COC(O)CC(C#N)C(F)F: -52 | 1 | -0.2
- N#CC(CC=O)C(F)F + O (water) -> N#CC(CC(O)O)C(F)F: -35 | 14 | -2.5
- N#CC(CC=O)C(F)F + ClCl (chlorine) -> N#CC(CC=O)C(F)(F)Cl + Cl (hydrogen chloride): -117 | -114 | 20.0
- N#CC(CC=O)C(F)F + O (water) -> NC(=O)C(CC=O)C(F)F: -94 | -45 | 7.8
- N#CC(CC=O)C(F)F + NO (hydroxylamine) -> N#CC(CC=NO)C(F)F + O (water): -54 | -48 | 8.4
- N#CC(CC=O)C(F)F + [H][H] (hydrogen) -> N#CC(CCO)C(F)F: -80 | -44 | 7.8
- N#CC(CC=O)C(F)F + CN (methylamine) -> CN=CCC(C#N)C(F)F + O (water): -28 | -22 | 3.9
- N#CC(CF)C(N)=O + C (methane) -> CC#N (acetonitrile) + NC(=O)CCF: -5 | -10 | 1.8
- N#CC(CF)C(N)=O + ClCl (chlorine) -> N#CC(C(N)=O)C(F)Cl + Cl (hydrogen chloride): -121 | -118 | 20.6
- N#CC(CF)C(N)=O + ClCl (chlorine) -> N#CC(Cl)(CF)C(N)=O + Cl (hydrogen chloride): -89 | -86 | 15.0
- N#CC(CF)C(N)=O + O (water) -> NC(=O)C(CF)C(N)=O: -93 | -41 | 7.3
- N#CC(CF)C(N)=O + O (water) -> N (ammonia) + N#CC(CF)C(=O)O: 21 | 21 | -3.6
- N#CC(CF)C(N)=O + C (methane) -> CCF + N#CCC(N)=O: 3 | -6 | 1.1
- N#CC(CF)CCl + ClCl (chlorine) -> N#CC(Cl)(CF)CCl + Cl (hydrogen chloride): -101 | -97 | 17.1
- N#CC(CF)CCl -> C=C(C#N)CF + Cl (hydrogen chloride): 51 | 6 | -1.1
- N#CC(CF)CCl + O (water) -> N#CC(CO)CF + Cl (hydrogen chloride): 15 | 17 | -3.0
- N#CC(CF)CCl + O (water) -> NC(=O)C(CF)CCl: -86 | -38 | 6.6
- N#CC(CF)CCl + C (methane) -> CC(C#N)CCl + CF (fluoromethane): 14 | 9 | -1.5
- N#CC(CF)CCl + ClCl (chlorine) -> N#CC(CF)C(Cl)Cl + Cl (hydrogen chloride): -105 | -102 | 17.9
- N#CC(CF)CCl + C (methane) -> C#N (hydrogen cyanide) + CC(CF)CCl: 20 | 19 | -3.3